Isomers, calculated (gas phase, 298.15 K, ±1.2 kJ/mol)

**C12H22BNO4**

isomer: enthalpy above the lowest of these (kJ/mol)
CC[C@]12CCC[C@@H]1[C@H](C(N)=O)COC[C@@H]2B(O)O: 15.6
CC[C@]12CCC[C@H]1[C@@H](C(N)=O)COC[C@@H]2B(O)O: 6.5
CC[C@]12CCC[C@H]1[C@@H](C(N)=O)COC[C@H]2B(O)O: 4.1
CC[C@]12CCC[C@H]1[C@H](C(N)=O)COC[C@H]2B(O)O: 0.0

**C4H5ClO4**

O=CCOC(=O)OCCl: 82.1
O=C(O)CC(=O)[C@H](O)Cl: 10.2
O=C(O)COC(=O)CCl: 0.0
O=CCOC(=O)[C@H](O)Cl: 87.2

**C14H12N2O2**

C/C(=C/c1ccc([N+](=O)[O-])cc1)c1ccncc1: 0.0
C/C(=C\c1ccc([N+](=O)[O-])cc1)c1ccncc1: 0.9

**C10H16N6S**

C(=N\[C@]12CCCN[C@@H]1CSCC2)/c1nnn[nH]1: 0.5
C(=N/[C@]12CCCN[C@H]1CSCC2)/c1nnn[nH]1: 39.0
C(=N\[C@]12CCCN[C@H]1CSCC2)/c1nnn[nH]1: 0.0
C(=N/[C@]12CCCN[C@@H]1CSCC2)/c1nnn[nH]1: 43.0